Calculated bond lengths and angles of O=C(CCO[C@]12CCC[C@@H]1CCC2)N[C@@H]1CCCC[C@@H](CO)C1 (isolated molecules, atoms numbered as in the SMILES, hydrogens last)

{"bond": "O1=C2", "length_angstrom": 1.222}
{"bond": "C2-C3", "length_angstrom": 1.515}
{"bond": "C3-C4", "length_angstrom": 1.516}
{"bond": "C4-O5", "length_angstrom": 1.413}
{"bond": "O5-C6", "length_angstrom": 1.438}
{"bond": "C6-C7", "length_angstrom": 1.519}
{"bond": "C7-C8", "length_angstrom": 1.555}
{"bond": "C8-C9", "length_angstrom": 1.559}
{"bond": "C9-C10", "length_angstrom": 1.521}
{"bond": "C10-C11", "length_angstrom": 1.520}
{"bond": "C11-C12", "length_angstrom": 1.556}
{"bond": "C12-C13", "length_angstrom": 1.557}
{"bond": "C2-N14", "length_angstrom": 1.354}
{"bond": "N14-C15", "length_angstrom": 1.456}
{"bond": "C15-C16", "length_angstrom": 1.526}
{"bond": "C16-C17", "length_angstrom": 1.526}
{"bond": "C17-C18", "length_angstrom": 1.551}
{"bond": "C18-C19", "length_angstrom": 1.528}
{"bond": "C19-C20", "length_angstrom": 1.543}
{"bond": "C20-C21", "length_angstrom": 1.525}
{"bond": "C21-O22", "length_angstrom": 1.420}
{"bond": "C20-C23", "length_angstrom": 1.527}
{"bond": "C10-C6", "length_angstrom": 1.521}
{"bond": "C23-C15", "length_angstrom": 1.527}
{"bond": "C13-C6", "length_angstrom": 1.521}

{"angle": "O1-C2-C3", "value_degrees": 121.4}
{"angle": "O1-C2-N14", "value_degrees": 122.6}
{"angle": "C3-C2-N14", "value_degrees": 116.0}
{"angle": "C2-C3-C4", "value_degrees": 109.1}
{"angle": "C3-C4-O5", "value_degrees": 107.0}
{"angle": "C4-O5-C6", "value_degrees": 115.1}
{"angle": "O5-C6-C7", "value_degrees": 110.1}
{"angle": "O5-C6-C10", "value_degrees": 105.3}
{"angle": "O5-C6-C13", "value_degrees": 109.1}
{"angle": "C7-C6-C10", "value_degrees": 102.0}
{"angle": "C7-C6-C13", "value_degrees": 125.5}
{"angle": "C10-C6-C13", "value_degrees": 102.5}
{"angle": "C6-C7-C8", "value_degrees": 102.8}
{"angle": "C7-C8-C9", "value_degrees": 106.7}